# Calculated conformers (isolated molecules, atoms numbered as in the SMILES, hydrogens last, ±0.4 kJ/mol)

## COC/C=N\CCc1ccccc1

conformer	shape	energy above the lowest (kJ/mol)
1	C1-O2-C3-C4 -178°; O2-C3-C4-N5 -178°; C4-N5-C6-C7 -105°; N5-C6-C7-C8 71°; C6-C7-C8-C9 88°	0.00
2	C1-O2-C3-C4 -74°; O2-C3-C4-N5 164°; C4-N5-C6-C7 -111°; N5-C6-C7-C8 67°; C6-C7-C8-C9 -94°	0.76
3	C1-O2-C3-C4 73°; O2-C3-C4-N5 -146°; C4-N5-C6-C7 -97°; N5-C6-C7-C8 68°; C6-C7-C8-C9 -96°	2.82
4	C1-O2-C3-C4 64°; O2-C3-C4-N5 62°; C4-N5-C6-C7 -132°; N5-C6-C7-C8 67°; C6-C7-C8-C9 -93°	7.25
5	C1-O2-C3-C4 180°; O2-C3-C4-N5 -72°; C4-N5-C6-C7 -108°; N5-C6-C7-C8 70°; C6-C7-C8-C9 88°	8.11

## C=C[C@]1(O)C[C@@H](N(CCl)c2ccccc2)[C@](O)(OCCNN)C1

conformer	shape	energy above the lowest (kJ/mol)
1	C1-C2-C3-O4 -1°; C2-C3-O4-H27 175°; C5-C6-N7-C8 -139°; C6-N7-C8-Cl9 71°; C6-N7-C10-C11 -128°; hydrogen bond O4-H···O17 2.02 Å	0.00
2	C1-C2-C3-O4 -138°; C2-C3-O4-H27 177°; C5-C6-N7-C8 11°; C6-N7-C8-Cl9 88°; C6-N7-C10-C11 29°; hydrogen bond O4-H···O17 2.12 Å	3.95
3	C1-C2-C3-O4 8°; C2-C3-O4-H27 52°; C5-C6-N7-C8 39°; C6-N7-C8-Cl9 -88°; C6-N7-C10-C11 154°; hydrogen bond O17-H···O4 1.95 Å; hydrogen bond N22-H···O18 2.17 Å	12.20
4	C1-C2-C3-O4 -5°; C2-C3-O4-H27 -66°; C5-C6-N7-C8 39°; C6-N7-C8-Cl9 -89°; C6-N7-C10-C11 -26°	15.91
5	C1-C2-C3-O4 9°; C2-C3-O4-H27 52°; C5-C6-N7-C8 39°; C6-N7-C8-Cl9 -89°; C6-N7-C10-C11 -141°; hydrogen bond O17-H···O4 1.92 Å; hydrogen bond N22-H···O17 2.29 Å	16.70

## NS(=O)(=O)c1ccccc1NC(=O)NC1CCC1

conformer	shape	energy above the lowest (kJ/mol)
1	H19-N1-S2-O3 -29°; N1-S2-C5-C6 -107°; C9-C10-N11-C12 13°; C10-N11-C12-O13 3°; N11-C12-N14-C15 14°; hydrogen bond N11-H···O4 1.94 Å	0.00
2	H19-N1-S2-O3 157°; N1-S2-C5-C6 108°; C9-C10-N11-C12 -17°; C10-N11-C12-O13 -6°; N11-C12-N14-C15 -173°; hydrogen bond N11-H···O3 1.94 Å	0.05
3	H19-N1-S2-O3 26°; N1-S2-C5-C6 107°; C9-C10-N11-C12 -15°; C10-N11-C12-O13 -4°; N11-C12-N14-C15 -173°; hydrogen bond N11-H···O4 1.93 Å	0.13
4	H19-N1-S2-O3 -170°; N1-S2-C5-C6 -92°; C9-C10-N11-C12 127°; C10-N11-C12-O13 -9°; N11-C12-N14-C15 -176°; hydrogen bond N1-H···O13 1.88 Å	7.56
5	H19-N1-S2-O3 21°; N1-S2-C5-C6 -65°; C9-C10-N11-C12 -5°; C10-N11-C12-O13 2°; N11-C12-N14-C15 6°; hydrogen bond N11-H···O4 1.82 Å	13.53

## C/C(Br)=C/CC(=O)O

conformer	shape	energy above the lowest (kJ/mol)
1	C2-C4-C5-C6 -179°; C4-C5-C6-O7 -1°; C5-C6-O8-H15 -180°	0.00
2	C2-C4-C5-C6 122°; C4-C5-C6-O7 -130°; C5-C6-O8-H15 179°	5.26
3	C2-C4-C5-C6 109°; C4-C5-C6-O7 -130°; C5-C6-O8-H15 180°	5.53
4	C2-C4-C5-C6 -95°; C4-C5-C6-O7 -111°; C5-C6-O8-H15 0°	14.70

## C/C(Br)=C\CC(=O)O

conformer	shape	energy above the lowest (kJ/mol)
1	C2-C4-C5-C6 -140°; C4-C5-C6-O7 -7°; C5-C6-O8-H15 179°	0.00
2	C2-C4-C5-C6 123°; C4-C5-C6-O7 59°; C5-C6-O8-H15 179°	2.01
3	C2-C4-C5-C6 96°; C4-C5-C6-O7 161°; C5-C6-O8-H15 4°	14.77

## N/C=C/C=N\c1ccc(Cl)cc1

conformer	shape	energy above the lowest (kJ/mol)
1	H13-N1-C2-C3 160°; C2-C3-C4-N5 180°; C4-N5-C6-C7 -103°	0.00
2	H13-N1-C2-C3 16°; C2-C3-C4-N5 180°; C4-N5-C6-C7 -91°	0.13
3	H13-N1-C2-C3 -14°; C2-C3-C4-N5 0°; C4-N5-C6-C7 -93°	14.43
4	H13-N1-C2-C3 -163°; C2-C3-C4-N5 -5°; C4-N5-C6-C7 -87°	14.44